Calculated reaction energies (gas phase, 298.15 K, from a machine-learned potential, ±0.03 eV):

reaction	heat of reaction (eV)	Gibbs energy of reaction (eV)
CN(C)c1n[nH]c(CN)c1[N+](=O)[O-] + O ⇌ CN(C)c1cc(CN)[nH]n1 + O[N+](=O)[O-]	1.273	1.180
CN(C)c1cc(C(N)Cl)[nH]n1 + Cl ⇌ CN(C)c1cc(CN)[nH]n1 + ClCl	1.459	1.422
CN + Cc1cc(N(C)C)n[nH]1 ⇌ CN(C)c1cc(CN)[nH]n1 + C	-0.218	-0.102
CN(CCl)c1cc(CN)[nH]n1 + Cl ⇌ CN(C)c1cc(CN)[nH]n1 + ClCl	1.452	1.416
CN(CCl)c1cc(Cc2ccccc2)[nH]n1 + Cl ⇌ CN(C)c1cc(Cc2ccccc2)[nH]n1 + ClCl	1.467	1.437
CN(C)c1cc(Cc2ccc([N+](=O)[O-])cc2)[nH]n1 + O ⇌ CN(C)c1cc(Cc2ccccc2)[nH]n1 + O[N+](=O)[O-]	1.317	1.249
CN(C)c1n[nH]c(Cc2ccccc2)c1Cl + Cl ⇌ CN(C)c1cc(Cc2ccccc2)[nH]n1 + ClCl	1.155	1.121
CN(C)c1cc(C(Cl)c2ccccc2)[nH]n1 + Cl ⇌ CN(C)c1cc(Cc2ccccc2)[nH]n1 + ClCl	1.216	1.188
CN(CCl)c1cc(Cc2ccccc2)n[nH]1 + Cl ⇌ CN(C)c1cc(Cc2ccccc2)n[nH]1 + ClCl	1.419	1.381
CN(C)c1[nH]nc(Cc2ccccc2)c1[N+](=O)[O-] + O ⇌ CN(C)c1cc(Cc2ccccc2)n[nH]1 + O[N+](=O)[O-]	1.240	1.138
CN(C)c1cc(Cc2cccc(Cl)c2)n[nH]1 + Cl ⇌ CN(C)c1cc(Cc2ccccc2)n[nH]1 + ClCl	1.296	1.263
CN(C)c1cc(Cc2ccccc2Cl)n[nH]1 + Cl ⇌ CN(C)c1cc(Cc2ccccc2)n[nH]1 + ClCl	1.299	1.261
CN(C)c1n[nH]c(O)c1[N+](=O)[O-] + O ⇌ CN(C)c1cc(O)[nH]n1 + O[N+](=O)[O-]	1.500	1.374
CN(C)c1n[nH]c(O)c1Cl + Cl ⇌ CN(C)c1cc(O)[nH]n1 + ClCl	1.144	1.104
CN(CCl)c1cc(O)[nH]n1 + Cl ⇌ CN(C)c1cc(O)[nH]n1 + ClCl	1.455	1.428
CN(C)c1[nH]nc(S(C)(=O)=O)c1Cl + Cl ⇌ CN(C)c1cc(S(C)(=O)=O)n[nH]1 + ClCl	0.973	0.950
CN(CCl)c1cc(S(C)(=O)=O)n[nH]1 + Cl ⇌ CN(C)c1cc(S(C)(=O)=O)n[nH]1 + ClCl	1.355	1.321
CN(C)c1[nH]nc(S(C)(=O)=O)c1[N+](=O)[O-] + O ⇌ CN(C)c1cc(S(C)(=O)=O)n[nH]1 + O[N+](=O)[O-]	0.909	0.814
CN(C)c1cc(S(=O)(=O)CCl)n[nH]1 + Cl ⇌ CN(C)c1cc(S(C)(=O)=O)n[nH]1 + ClCl	1.013	0.985
CN(C)c1n[nH]c(S)c1Cl + Cl ⇌ CN(C)c1cc(S)[nH]n1 + ClCl	1.093	1.064
CN(CCl)c1cc(S)[nH]n1 + Cl ⇌ CN(C)c1cc(S)[nH]n1 + ClCl	1.444	1.418
CN(C)c1n[nH]c(S)c1[N+](=O)[O-] + O ⇌ CN(C)c1cc(S)[nH]n1 + O[N+](=O)[O-]	1.171	1.065